**Computed reaction enthalpies from bond strengths (isolated molecules, 298.15 K, bond dissociation enthalpies in kJ/mol, ±3 kJ/mol)**

COC(=O)CC(=O)c1cccc(SC)c1 + [H][H] -> CSc1cccc(C(=O)CC(=O)O)c1 + C; broken O-C in COC(=O)CC(=O)c1cccc(SC)c1 372, H-H in [H][H] 435; formed O-H in CSc1cccc(C(=O)CC(=O)O)c1 463, C-H in C 438; ΔH 807 - 901 = -94 kJ/mol

COC(=O)c1cccc(C(=O)CC(F)(F)F)c1 + S -> COC(=O)c1cccc(C(=O)CS)c1 + FC(F)F; broken C-C in COC(=O)c1cccc(C(=O)CC(F)(F)F)c1 383, S-H in S 380; formed C-S in COC(=O)c1cccc(C(=O)CS)c1 284, C-H in FC(F)F 446; ΔH 763 - 730 = 33 kJ/mol